Computed reaction thermochemistry (gas phase, 298.15 K, ±3 kJ/mol)

| reaction | reaction enthalpy (kJ/mol) | Gibbs energy of reaction (kJ/mol) |
| --- | --- | --- |
| O=C(CC1CO1)NCCO + ClCl ⇌ O=C(CC1(Cl)CO1)NCCO + Cl | -121 | -123 |